## Calculated bond dissociation enthalpy by substituent (isolated molecules, 298.15 K, ±2 kJ/mol)

substituent: molecule, product, bond dissociation enthalpy (kJ/mol)
- amino: NCNS(=O)(=O)CN, [CH2]N + [NH]S(=O)(=O)CN, 354
- hydroxymethyl: NCNS(=O)(=O)CCO, [CH2]N + [NH]S(=O)(=O)CCO, 356
- H: CS(=O)(=O)NCN, CS([NH])(=O)=O + [CH2]N, 357
- ethyl: CCCS(=O)(=O)NCN, CCCS([NH])(=O)=O + [CH2]N, 357
- methyl: CCS(=O)(=O)NCN, CCS([NH])(=O)=O + [CH2]N, 357
- tert-butyl: CC(C)(C)CS(=O)(=O)NCN, CC(C)(C)CS([NH])(=O)=O + [CH2]N, 358
- ethynyl: C#CCS(=O)(=O)NCN, C#CCS([NH])(=O)=O + [CH2]N, 360
- dimethylamino: CN(C)CS(=O)(=O)NCN, CN(C)CS([NH])(=O)=O + [CH2]N, 360
- methoxy: COCS(=O)(=O)NCN, COCS([NH])(=O)=O + [CH2]N, 364
- mercapto: NCNS(=O)(=O)CS, [CH2]N + [NH]S(=O)(=O)CS, 364
- carboxy: NCNS(=O)(=O)CC(=O)O, [CH2]N + [NH]S(=O)(=O)CC(=O)O, 365
- hydroxy: NCNS(=O)(=O)CO, [CH2]N + [NH]S(=O)(=O)CO, 365
- chloro: NCNS(=O)(=O)CCl, [CH2]N + [NH]S(=O)(=O)CCl, 367
- methylthio: CSCS(=O)(=O)NCN, CSCS([NH])(=O)=O + [CH2]N, 367
- acetoxy: CC(=O)OCS(=O)(=O)NCN, CC(=O)OCS([NH])(=O)=O + [CH2]N, 367
- acetyl: CC(=O)CS(=O)(=O)NCN, CC(=O)CS([NH])(=O)=O + [CH2]N, 368
- carbamoyl: NCNS(=O)(=O)CC(N)=O, [CH2]N + [NH]S(=O)(=O)CC(N)=O, 369
- fluoro: NCNS(=O)(=O)CF, [CH2]N + [NH]S(=O)(=O)CF, 371
- methylsulfonyl: CS(=O)(=O)CS(=O)(=O)NCN, CS(=O)(=O)CS([NH])(=O)=O + [CH2]N, 379
- nitro: NCNS(=O)(=O)C[N+](=O)[O-], [CH2]N + [NH]S(=O)(=O)C[N+](=O)[O-], 379

- 2-hydroxyethyl: O=CN(CS)CCCO, O=CN([CH]S)CCCO + [H], 381
- dihydroxyboryl: O=CN(CS)CB(O)O, O=CN([CH]S)CB(O)O + [H], 386
- 4-(trifluoromethyl)phenyl: O=CN(CS)Cc1ccc(C(F)(F)F)cc1, O=CN([CH]S)Cc1ccc(C(F)(F)F)cc1 + [H], 387
- bromo: O=CN(CS)CBr, O=CN([CH]S)CBr + [H], 387
- chloromethyl: O=CN(CS)CCCl, O=CN([CH]S)CCCl + [H], 387
- H: CN(C=O)CS, CN([CH]S)C=O + [H], 389
- trifluoromethyl: O=CN(CS)CC(F)(F)F, O=CN([CH]S)CC(F)(F)F + [H], 391